## Calculated molecules in contact (gas phase, best geometry found, against the relaxed molecules far apart, ±0.4 kJ/mol)

pair,binding energy (kJ/mol),closest contact
C=CC(=C)CF with chloroform (ClC(Cl)Cl),19,F···H 2.25 Å
fluoride ([F-]) with methanol (CO),126,F···H 1.35 Å